## Computed acidities (gas phase, 298.15 K, machine-learned potential, ±0.5 kcal/mol)

### Oc1ccn[nH]1

ion formed	atom	deprotonation enthalpy (kcal/mol)
[O-]c1ccn[nH]1	O	340.0
Oc1ccn[n-]1	N	348.7

### C=Cc1cccc(S)n1

ion formed	atom	deprotonation enthalpy (kcal/mol)
C=Cc1cccc([S-])n1	S	338.6

### C=C(C)CPB(O)O

ion formed	atom	deprotonation enthalpy (kcal/mol)
C=C(C)CPB([O-])O	O	348.2

### C=CC=CC(=O)C(=O)O

ion formed	atom	deprotonation enthalpy (kcal/mol)
C=CC=CC(=O)C(=O)[O-]	O	335.4

### N#CCC(=O)OCBr

ion formed	atom	deprotonation enthalpy (kcal/mol)
N#C[CH-]C(=O)OCBr	C	329.4

### O=C(NCO)NCBr

ion formed	atom	deprotonation enthalpy (kcal/mol)
O=C([N-]CO)NCBr	N	342.0
O=C(NC[O-])NCBr	O	345.9

### OCc1cccc(O)n1

ion formed	atom	deprotonation enthalpy (kcal/mol)
[O-]c1cccc(CO)n1	O	340.1
[O-]Cc1cccc(O)n1	O	367.9

### Nc1cccnc1

ion formed	atom	deprotonation enthalpy (kcal/mol)
[NH-]c1cccnc1	N	361.8

### NCc1ccccc1O

ion formed	atom	deprotonation enthalpy (kcal/mol)
NCc1ccccc1[O-]	O	347.6

### C#CC1CCCC(C)O1

ion formed	atom	deprotonation enthalpy (kcal/mol)
[C-]#CC1CCCC(C)O1	C	373.6

### ON=CC1CCSC1

ion formed	atom	deprotonation enthalpy (kcal/mol)
[O-]N=CC1CCSC1	O	357.6